# Calculated geometry (gas phase, Å, at the energy minimum)

27
C7H15F2N3
H -1.16 -1.16 -2.83
H 2.41 0.01 -0.09
C -0.01 1.17 -0.49
H 0.43 2.33 2.01
C 0.06 0.07 -1.58
N -0.64 -0.02 1.51
H -2.84 0.16 -0.90
H 1.40 -1.67 -1.58
H 0.29 -1.70 2.15
H -2.90 -1.36 -1.45
C 1.52 -0.51 0.27
F 1.67 1.00 2.82
H 0.61 2.02 -0.77
H -0.05 -0.61 3.31
F 2.19 2.20 1.08
H -1.02 1.55 -0.33
C 0.76 -1.12 -0.90
N -2.27 -0.64 -1.13
H 1.84 -1.22 1.02
N -0.42 -1.04 2.47
C -1.29 -0.30 -2.18
C 1.15 1.58 1.70
H -1.65 0.52 -2.81
H -1.29 -0.40 0.83
H -0.00 -1.82 -0.52
H 0.69 0.42 -2.40
C 0.52 0.53 0.80
SMILES: NC[C@@H]1CC[C@@](NN)(C(F)F)C1

28
C7H14F3N3O
N -0.53 -0.74 2.59
H -0.93 0.95 -3.67
H 2.04 0.59 1.05
H -2.34 0.95 -1.93
H -0.64 -0.88 3.59
C 0.97 0.44 1.16
C -0.94 0.50 -0.39
O 0.23 -1.61 -0.05
H -0.43 1.72 2.14
H 1.07 0.05 -0.97
H 0.10 -0.13 -3.05
H -0.74 -1.61 2.13
H 1.41 -1.18 2.28
H 0.92 2.62 1.44
C 0.40 -0.18 -0.14
C 0.23 1.79 1.28
F 0.96 -3.62 -0.38
F 2.41 -2.05 -0.08
F 1.31 -2.15 -1.92
H -1.66 0.10 0.33
C 1.21 -2.34 -0.60
C -0.60 1.94 -0.00
C -1.47 0.31 -1.80
H -1.82 -0.72 -1.91
H -0.02 2.39 -0.80
N -0.48 0.67 -2.82
H -1.49 2.54 0.15
N 0.83 -0.36 2.37
SMILES: NC[C@@H]1CC[C@@H](NN)[C@H]1OC(F)(F)F

28
C7H14F3N3O
H 1.45 -1.76 -0.33
N 0.16 -0.50 1.89
C -0.60 0.07 -0.31
C 1.68 0.98 -0.15
H 0.58 0.61 -2.00
H 2.39 0.33 0.36
F -3.51 1.53 -1.59
H 1.07 -0.72 3.64
H 0.77 -3.00 -2.22
H -1.02 -0.93 -0.33
C 1.33 -1.26 -1.29
H -0.44 -0.11 3.78
C -0.34 0.62 1.09
C -2.78 0.57 -1.04
H 2.33 -1.14 -1.72
C 0.75 1.65 0.87
N 0.42 -2.06 -2.11
N 0.41 -0.08 3.23
H 0.35 -1.67 -3.04
C 0.75 0.13 -1.04
H -0.54 -1.24 1.88
H 1.25 1.92 1.80
H 2.25 1.71 -0.73
F -2.96 -0.54 -1.76
H 0.30 2.55 0.44
O -1.51 0.97 -1.00
F -3.29 0.31 0.18
H -1.25 1.05 1.52
SMILES: NC[C@@H]1CC[C@H](NN)[C@H]1OC(F)(F)F

25
C7H14N2O2
H 0.92 -1.19 -0.64
C 0.43 0.80 -2.32
H -0.29 -2.50 0.98
H 0.64 0.20 2.01
H -1.46 0.97 1.56
C 0.20 -1.87 1.73
H 1.96 0.06 0.04
C 0.18 -0.43 1.25
H -0.40 -1.95 2.65
C 0.12 0.80 -0.84
H -1.57 -0.50 -1.10
C 0.93 -0.25 -0.08
O -0.78 2.65 -2.61
H -2.01 -0.67 1.26
H -0.03 2.72 -0.75
N 0.04 1.65 -3.19
H -0.96 3.22 -3.35
C -1.26 0.07 0.98
O 0.44 2.05 -0.25
H -2.03 1.17 -0.78
H 1.04 0.02 -2.74
C -1.32 0.39 -0.52
N 1.57 -2.34 1.89
H 1.59 -3.30 2.22
H 2.04 -1.79 2.60
SMILES: NC[C@@H]1CC[C@](O)(/C=N\O)C1

40
C12H22N4O2
N 1.83 1.24 2.57
H -0.02 0.33 2.89
H -0.05 -0.32 -2.20
H 2.56 1.24 1.87
H -0.51 1.99 1.28
C -0.06 1.07 0.90
H -2.44 -1.60 1.75
H 2.76 2.07 -1.87
H 1.53 1.46 -2.98
H 1.40 -1.31 -2.21
N 3.33 0.30 -2.77
H 1.48 2.28 0.04
H -0.78 -2.13 1.98
C 0.75 -0.70 -1.57
H 0.02 -2.60 -0.88
C -2.41 0.78 0.57
H -2.76 -3.43 0.29
N -1.21 0.25 0.50
H 2.97 -0.34 -3.47
H 0.93 -1.72 0.30
N -1.86 -3.41 0.75
H 4.06 0.84 -3.21
H 0.10 1.99 -1.01
H -4.90 2.80 1.03
O -5.88 1.16 0.40
H 3.32 -0.30 -0.77
C 1.59 0.47 -1.05
C 0.19 -1.60 -0.48
C -4.86 1.76 0.68
C 2.28 1.17 -2.24
C 0.70 0.46 2.08
H 1.08 -0.53 1.83
O 2.62 0.00 -0.18
H -1.90 -1.27 -0.70
C -3.55 1.21 0.59
H -1.92 -4.07 1.51
C -1.59 -2.07 1.25
C 0.78 1.51 -0.30
C -1.15 -1.17 0.09
H 1.56 2.19 2.76
SMILES: NC[C@@H]1CC[C@@](O)(CN)C[C@H](CN)N1C#CC=O

40
C12H22N4O2
H -0.25 -2.46 -4.01
C -0.81 -0.83 -1.17
H 1.43 0.21 2.10
C -0.69 0.31 1.65
H 3.06 -2.57 1.47
H -0.68 -1.26 2.75
H -0.25 3.47 -3.91
H -2.71 -0.82 -0.22
H -2.02 0.94 3.19
O 1.43 4.21 -3.09
O -0.98 -1.08 1.84
C -0.95 1.02 2.98
N 0.43 -0.03 -1.14
H -1.22 1.78 0.20
H -2.58 1.14 1.08
H -0.68 0.51 4.95
H 0.82 -1.56 -3.18
N 2.90 -1.64 1.12
C 0.78 0.53 1.28
N -0.02 -2.12 -3.09
C 0.58 3.35 -3.20
C -1.10 -1.27 -2.59
C 1.33 -0.16 0.02
H 0.92 -2.15 0.77
H 1.88 -2.09 -0.72
H -2.49 0.51 -1.34
H 2.24 0.37 -0.26
H 3.73 -1.38 0.60
C 1.72 -1.62 0.26
H 0.72 0.63 4.13
C -1.99 -0.08 -0.56
H 0.92 1.61 1.16
N -0.24 0.33 4.06
C -1.65 0.86 0.59
H -0.60 -1.71 -0.57
C 0.55 2.13 -2.46
H -1.29 -0.38 -3.20
H -2.02 -1.86 -2.57
C 0.48 1.09 -1.83
H -0.70 2.08 2.89
SMILES: NC[C@@H]1CC[C@](O)(CN)C[C@@H](CN)N1C#CC=O